## Electron affinities of radicals (computed, gas phase, 298.15 K, ±0.4 kcal/mol)

radical,anion,electron affinity (kcal/mol)
[NH]CC=CON=O,[NH-]CC=CON=O,26.9
CC1CCCC([S])O1,CC1CCCC([S-])O1,52.6
[CH2]S(=O)(=O)CS,[CH2-]S(=O)(=O)CS,57.1
CS(=O)(=O)[CH]S,CS(=O)(=O)[CH-]S,49.8
CS(=O)(=O)C[S],CS(=O)(=O)C[S-],68.0
[CH2]C(=O)c1nc(C)cs1,[CH2-]C(=O)c1nc(C)cs1,52.2